Electron affinities of radicals, calculated (isolated molecules, 298.15 K, ±1.9 kJ/mol)

radical,anion,electron affinity (kJ/mol)
[O]CC1CCCC(c2ccccc2)C1,[O-]CC1CCCC(c2ccccc2)C1,192.7
[O]OC1CCCCC1,[O-]OC1CCCCC1,122.3
[S]C1CCCC(Br)C1,[S-]C1CCCC(Br)C1,235.2
[S]C1CCCC(Cl)C1,[S-]C1CCCC(Cl)C1,232.6
[N-]=[N+]=CC1CCC[C](C=O)C1,[N-]=[N+]=CC1CCC[C-](C=O)C1,178.6